Distorted molecules, calculated positions (Å) and forces (eV/Å, ±0.009). Atoms in the order of the SMILES, hydrogens last

CC#CCC(=O)/C=C/Oc1ccccc1:

Energy above the relaxed shape: 0.487 eV

atom x y z Fx Fy Fz
C1 -3.379 1.362 0.422 1.223 -2.244 -1.359
C2 -2.434 0.815 1.398 1.342 -0.639 1.832
C3 -1.658 0.376 2.250 -2.962 1.663 -2.835
C4 -0.803 -0.133 3.244 2.407 -0.507 0.121
C5 0.726 0.004 2.872 -2.558 -0.194 -1.462
O6 1.525 0.235 3.719 1.508 0.288 1.491
C7 1.017 -0.155 1.442 1.779 0.226 -0.135
C8 2.328 -0.042 1.066 -2.651 -0.494 0.473
O9 2.793 -0.148 -0.155 0.133 -0.291 -2.218
C10 1.857 -0.340 -1.213 0.651 0.002 0.633
C11 1.214 0.785 -1.721 -0.434 -0.329 -0.762
C12 0.322 0.602 -2.789 -0.172 0.691 -0.199
C13 0.091 -0.665 -3.348 -0.433 0.562 0.579
C14 0.714 -1.754 -2.784 1.626 -1.261 0.464
C15 1.672 -1.620 -1.725 -1.985 1.709 -1.163
H16 -2.824 1.619 -0.493 -0.253 0.184 0.296
H17 -3.919 2.175 0.769 -0.858 1.582 0.729
H18 -4.084 0.574 0.116 0.117 0.267 0.182
H19 -0.948 -1.194 3.339 -0.199 -0.616 0.299
H20 -0.910 0.340 4.194 -0.226 0.253 0.673
H21 0.246 -0.308 0.707 -0.162 -0.028 0.132
H22 3.106 0.097 1.754 0.807 0.287 0.991
H23 1.412 1.774 -1.324 -0.033 -0.209 0.068
H24 -0.212 1.474 -3.213 0.471 -0.587 0.367
H25 -0.658 -0.796 -4.126 0.337 0.076 0.072
H26 0.587 -2.760 -3.212 -0.133 0.584 0.299
H27 2.129 -2.453 -1.284 0.660 -0.975 0.433

C=CCc1cc[nH]c(=O)c1:

Energy above the relaxed shape: 3.461 eV

atom x y z Fx Fy Fz
C1 -2.260 -2.267 0.388 0.508 -1.247 -0.984
C2 -1.491 -1.566 -0.468 3.175 -3.306 -0.820
C3 -1.312 -0.078 -0.589 -10.174 -3.412 -1.524
C4 -0.168 0.491 -0.310 10.550 2.573 3.458
C5 0.466 0.347 1.195 -6.250 -2.655 -2.865
C6 1.649 0.774 1.460 1.340 1.155 -0.661
N7 2.370 1.448 0.498 1.531 0.858 2.230
C8 1.944 1.691 -0.759 -5.341 -6.207 2.101
O9 2.584 2.096 -1.595 6.402 5.389 -6.160
C10 0.745 0.926 -1.273 -1.458 0.486 7.095
H11 -2.305 -3.378 0.497 0.607 1.041 -0.692
H12 -3.016 -1.865 0.986 -0.847 1.293 0.901
H13 -0.671 -2.227 -1.111 -2.179 1.747 1.584
H14 -1.654 0.154 -1.613 0.187 0.128 0.218
H15 -2.194 0.217 0.066 1.029 0.544 -0.476
H16 -0.171 -0.353 1.860 1.361 1.568 -0.884
H17 2.056 0.620 2.406 1.049 -0.041 1.237
H18 3.280 1.859 0.761 -0.934 -0.388 -0.437
H19 0.402 1.119 -2.197 -0.558 0.474 -3.319